Enthalpies of homolysis of N#CCC(O)C(O)COc1ccccc1, calculated (isolated molecules, 298.15 K, ±3 kJ/mol):

bond	radicals formed	enthalpy of homolysis (kJ/mol)
C-C	[C]#N + [CH2]C(O)C(O)COc1ccccc1	510
C-C	[CH2]C#N + O[CH]C(O)COc1ccccc1	335
C-O	N#CC[CH]C(O)COc1ccccc1 + [OH]	409
C-C	N#CC[CH]O + O[CH]COc1ccccc1	362
C-O	N#CCC(O)[CH]COc1ccccc1 + [OH]	409
C-C	N#CCC(O)[CH]O + [CH2]Oc1ccccc1	362
C-O	[CH2]C(O)C(O)CC#N + [O]c1ccccc1	288
C-O	N#CCC(O)C(O)C[O] + [c]1ccccc1	423
C-H	N#C[CH]C(O)C(O)COc1ccccc1 + [H]	394
C-H	N#CC[C](O)C(O)COc1ccccc1 + [H]	399
O-H	N#CCC([O])C(O)COc1ccccc1 + [H]	454
C-H	N#CCC(O)[C](O)COc1ccccc1 + [H]	401
O-H	N#CCC(O)C([O])COc1ccccc1 + [H]	453
C-H	N#CCC(O)C(O)[CH]Oc1ccccc1 + [H]	402
C-H	N#CCC(O)C(O)COc1[c]cccc1 + [H]	473
C-H	N#CCC(O)C(O)COc1c[c]ccc1 + [H]	472
C-H	N#CCC(O)C(O)COc1cc[c]cc1 + [H]	476